## Calculated deprotonation enthalpies (isolated molecules, 298.15 K, ±1.9 kJ/mol)

### NC1=CC(=O)OC1=O

{"ion_formed": "[NH-]C1=CC(=O)OC1=O", "atom": "N", "deprotonation_enthalpy_kj_per_mol": 1397}

### ONc1cnnnc1

{"ion_formed": "O[N-]c1cnnnc1", "atom": "N", "deprotonation_enthalpy_kj_per_mol": 1388}
{"ion_formed": "[O-]Nc1cnnnc1", "atom": "O", "deprotonation_enthalpy_kj_per_mol": 1415}

### CC(C)c1ccncc1N

{"ion_formed": "CC(C)c1ccncc1[NH-]", "atom": "N", "deprotonation_enthalpy_kj_per_mol": 1503}